# Bonds broken and formed, calculated (isolated molecules, 298.15 K, bond dissociation enthalpies in kJ/mol, from a machine-learned potential, ±2 kJ/mol)

CC(=O)OCP(C)C + [H][H] → CP(C)C + CC(=O)O; broken C-O in CC(=O)OCP(C)C 343.6, H-H in [H][H] 435.4; formed C-H in CP(C)C 407.7, O-H in CC(=O)O 457.3; ΔH 779.0 - 865.0 = -86.0 kJ/mol

CC(=O)OCc1ccc(C#N)cc1 + CCl → CC(=O)OC(C)c1ccc(C#N)cc1 + Cl; broken C-H in CC(=O)OCc1ccc(C#N)cc1 355.4, C-Cl in CCl 349.7; formed C-C in CC(=O)OC(C)c1ccc(C#N)cc1 321.7, H-Cl in Cl 431.1; ΔH 705.1 - 752.8 = -47.7 kJ/mol

CC(=O)OCc1ccc(F)cc1 + Br → CBr + O=COCc1ccc(F)cc1; broken C-C in CC(=O)OCc1ccc(F)cc1 394.6, Br-H in Br 364.7; formed C-Br in CBr 293.5, C-H in O=COCc1ccc(F)cc1 413.8; ΔH 759.3 - 707.3 = 52.0 kJ/mol

CC(=O)OCc1cccs1 + CCl → CCc1cccs1 + CC(=O)OCl; broken C-O in CC(=O)OCc1cccs1 307.0, C-Cl in CCl 349.7; formed C-C in CCc1cccs1 313.5, O-Cl in CC(=O)OCl 196.7; ΔH 656.7 - 510.2 = 146.5 kJ/mol

CC(=O)OCc1ccncc1 + F → CC(=O)OCF + c1ccncc1; broken C-C in CC(=O)OCc1ccncc1 422.0, F-H in F 570.3; formed C-F in CC(=O)OCF 481.3, C-H in c1ccncc1 468.2; ΔH 992.3 - 949.5 = 42.8 kJ/mol